# Reaction enthalpies from bond strengths (computed, gas phase, 298.15 K, bond dissociation enthalpies in kcal/mol, from a machine-learned potential, ±0.6 kcal/mol)

CSc1cccc(S(C)(=O)=O)n1 + ammonia (N) -> CS(=O)(=O)c1cccc(N)n1 + methanethiol (CS): ΔH 0.0 kcal/mol
  broken: C-S in CSc1cccc(S(C)(=O)=O)n1 86.0, N-H in ammonia (N) 107.2
  formed: C-N in CS(=O)(=O)c1cccc(N)n1 107.1, S-H in methanethiol (CS) 86.1